Calculated enthalpies of isomers of C9H19N5O3S (gas phase, 298.15 K, ±3 kJ/mol):

isomer                                            relative enthalpy (kJ/mol)
CN[C@@]1([C@@H](N)/C=C/C=N/O)NCC[C@H]1S(N)(=O)=O  224
NS(=O)(=O)[C@@H]1C[C@@H](NC(=O)C2NCCN2)CCN1       0